# Computed bond dissociation enthalpies of NC=CC=Cc1ccc(C(F)(F)F)cc1 (isolated molecules, 298.15 K, ±0.6 kcal/mol)

bond: radicals formed | bond dissociation enthalpy (kcal/mol)
- C-N: [NH2] + [CH]=CC=Cc1ccc(C(F)(F)F)cc1 | 104.2
- C-C: [CH]=CN + [CH]=Cc1ccc(C(F)(F)F)cc1 | 119.8
- C-C: [CH]=CC=CN + FC(F)(F)c1cc[c]cc1 | 119.2
- C-C: NC=CC=Cc1cc[c]cc1 + F[C](F)F | 111.6
- C-F: NC=CC=Cc1ccc([C](F)F)cc1 + [F] | 117.3
- N-H: [NH]C=CC=Cc1ccc(C(F)(F)F)cc1 + [H] | 79.6
- C-H: N[C]=CC=Cc1ccc(C(F)(F)F)cc1 + [H] | 107.7
- C-H: NC=[C]C=Cc1ccc(C(F)(F)F)cc1 + [H] | 101.6
- C-H: NC=C[C]=Cc1ccc(C(F)(F)F)cc1 + [H] | 99.5
- C-H: NC=CC=[C]c1ccc(C(F)(F)F)cc1 + [H] | 105.9
- C-H: NC=CC=Cc1[c]cc(C(F)(F)F)cc1 + [H] | 112.4
- C-H: NC=CC=Cc1c[c]c(C(F)(F)F)cc1 + [H] | 113.8